# Isomers (computed, gas phase, 298.15 K, from a machine-learned potential, ±0.3 kcal/mol)

## C15H26BNO6S

isomer: relative enthalpy (kcal/mol)
- NS(=O)(=O)[C@@]1(B(O)OCCO)C[C@@H]1O[C@@H]1CC[C@H]2[C@H]1C[C@@H]1CC[C@@H]12: 0.0
- NS(=O)(=O)[C@@]1(B(O)OCCO)C[C@@H]1O[C@H]1CC[C@@H]2[C@H]1C[C@@H]1CC[C@@H]12: 2.4

## C13H21N5O4

- ON[C@@]12CCNC[C@@]13CCO[C@H]3CC[C@H]2[C@@H](O)c1nnon1: 0.0
- ON[C@@]12CCNC[C@]13CCO[C@@H]3CC[C@@H]2[C@H](O)c1nnon1: 5.7
- ON[C@@]12CCNC[C@@]13CCO[C@@H]3CC[C@@H]2[C@H](O)c1nnon1: 5.9
- ON[C@@]12CCNC[C@@]13CCO[C@@H]3CC[C@H]2[C@H](O)c1nnon1: 6.4